**Conformers of C=Cc1cc(C(C)=O)on1 (calculated, gas phase, atoms numbered as in the SMILES, hydrogens last, ±0.4 kJ/mol)**

conformer  shape                                relative energy (kJ/mol)
1          C1-C2-C3-C4 1°; C4-C5-C6-C7 -180°    0.0
2          C1-C2-C3-C4 179°; C4-C5-C6-C7 -180°  6.1
3          C1-C2-C3-C4 0°; C4-C5-C6-C7 0°       9.5
4          C1-C2-C3-C4 180°; C4-C5-C6-C7 0°     15.5